Bond dissociation enthalpies (calculated, isolated molecules, 298.15 K, some bonds left out, from a machine-learned potential, ±0.6 kcal/mol)

CN(C)CNS(=O)(=O)C[N+](=O)[O-]:

bond	radicals formed	bond dissociation enthalpy (kcal/mol)
C-N	[CH2]S(=O)(=O)NCN(C)C + O=[N+][O-]	58.5
C-S	CN(C)CN[S](=O)=O + [CH2][N+](=O)[O-]	69.5
C-N	methyl radical, [CH3] + C[N]CNS(=O)(=O)C[N+](=O)[O-]	79.9
C-N	C[N]C + [CH2]NS(=O)(=O)C[N+](=O)[O-]	80.3
N-S	CN(C)C[NH] + O=[N+]([O-])C[S](=O)=O	81.4
C-N	[CH2]N(C)C + [NH]S(=O)(=O)C[N+](=O)[O-]	90.3
C-H	CN(C)[CH]NS(=O)(=O)C[N+](=O)[O-] + hydrogen atom, [H]	93.1
C-H	[CH2]N(C)CNS(=O)(=O)C[N+](=O)[O-] + hydrogen atom, [H]	94.2
C-H	CN(C)CNS(=O)(=O)[CH][N+](=O)[O-] + hydrogen atom, [H]	98.9
N-H	CN(C)C[N]S(=O)(=O)C[N+](=O)[O-] + hydrogen atom, [H]	107.9

CC#CC(C)(O)OC:

bond	radicals formed	bond dissociation enthalpy (kcal/mol)
C-O	CC#C[C](C)O + methoxy radical, C[O]	76.6
C-C	CC#C[C](O)OC + methyl radical, [CH3]	80.1
C-O	CC#CC(C)([O])O + methyl radical, [CH3]	85.6
C-O	CC#C[C](C)OC + hydroxyl radical, [OH]	85.8
C-H	[CH2]C#CC(C)(O)OC + hydrogen atom, [H]	91.5
C-H	[CH2]OC(C)(O)C#CC + hydrogen atom, [H]	97.7
C-H	[CH2]C(O)(C#CC)OC + hydrogen atom, [H]	103.7
O-H	CC#CC(C)([O])OC + hydrogen atom, [H]	107.6
C-C	[C]#CC + CO[C](C)O	118.1
C-C	methyl radical, [CH3] + [C]#CC(C)(O)OC	126.2

COc1c[nH]c2cc(SC)ccc12:

bond	radicals formed	bond dissociation enthalpy (kcal/mol)
C-O	methyl radical, [CH3] + CSc1ccc2c([O])c[nH]c2c1	53.4
C-S	COc1c[nH]c2cc([S])ccc12 + methyl radical, [CH3]	64.2
N-H	COC1=C[N]c2cc(SC)ccc21 + hydrogen atom, [H]	82.7
C-S	COc1c[nH]c2c[c]ccc12 + C[S]	86.1
C-H	[CH2]Sc1ccc2c(OC)c[nH]c2c1 + hydrogen atom, [H]	93.0
C-H	[CH2]Oc1c[nH]c2cc(SC)ccc12 + hydrogen atom, [H]	97.7
C-O	methoxy radical, C[O] + CSc1ccc2[c]c[nH]c2c1	104.4
C-H	COc1c[nH]c2cc(SC)[c]cc12 + hydrogen atom, [H]	112.6
C-H	COc1c[nH]c2[c]c(SC)ccc12 + hydrogen atom, [H]	112.9
C-H	COc1[c][nH]c2cc(SC)ccc12 + hydrogen atom, [H]	113.3
C-H	COc1c[nH]c2cc(SC)c[c]c12 + hydrogen atom, [H]	113.8

O=S(=O)(c1cnccn1)c1ccsn1:

bond	radicals formed	bond dissociation enthalpy (kcal/mol)
C-S	O=[S](=O)c1ccsn1 + [c]1cnccn1	74.8
C-S	O=[S](=O)c1cnccn1 + [c]1ccsn1	77.9
C-H	O=S(=O)(c1cn[c]cn1)c1ccsn1 + hydrogen atom, [H]	108.0
C-H	O=S(=O)(c1cnc[c]n1)c1ccsn1 + hydrogen atom, [H]	108.7
C-H	O=S(=O)(c1[c]nccn1)c1ccsn1 + hydrogen atom, [H]	110.4
C-H	O=S(=O)(c1cnccn1)c1c[c]sn1 + hydrogen atom, [H]	117.7
C-H	O=S(=O)(c1[c]csn1)c1cnccn1 + hydrogen atom, [H]	119.2

CC(=O)NCNC(=O)C(N)C1CC1:

bond	radicals formed	bond dissociation enthalpy (kcal/mol)
C-N	CC(=O)NCNC(=O)[CH]C1CC1 + amino radical, [NH2]	79.1
C-C	CC(=O)NCN[C]=O + N[CH]C1CC1	83.0
C-H	CC(=O)NCNC(=O)[C](N)C1CC1 + hydrogen atom, [H]	84.8
C-C	CC(=O)NCNC(=O)[CH]N + [CH]1CC1	85.5
C-C	methyl radical, [CH3] + NC(C(=O)NCN[C]=O)C1CC1	89.0
C-H	CC(=O)N[CH]NC(=O)C(N)C1CC1 + hydrogen atom, [H]	90.5
C-N	CC([NH])=O + [CH2]NC(=O)C(N)C1CC1	92.7
C-N	[CH2]NC(C)=O + [NH]C(=O)C(N)C1CC1	96.0
C-H	[CH2]C(=O)NCNC(=O)C(N)C1CC1 + hydrogen atom, [H]	98.2
C-N	acetyl radical, C[C]=O + [NH]CNC(=O)C(N)C1CC1	99.0
C-N	CC(=O)NC[NH] + NC([C]=O)C1CC1	101.2
N-H	CC(=O)NCNC(=O)C([NH])C1CC1 + hydrogen atom, [H]	101.5
C-H	CC(=O)NCNC(=O)C(N)[C]1CC1 + hydrogen atom, [H]	105.9
N-H	CC(=O)[N]CNC(=O)C(N)C1CC1 + hydrogen atom, [H]	108.9
C-H	CC(=O)NCNC(=O)C(N)C1[CH]C1 + hydrogen atom, [H]	109.0

CC(=O)NN1CCN(C2CC2)CC1:

bond	radicals formed	bond dissociation enthalpy (kcal/mol)
N-N	CC([NH])=O + C1CN(C2CC2)CC[N]1	72.7
C-N	acetyl radical, C[C]=O + [NH]N1CCN(C2CC2)CC1	76.4
N-H	CC(=O)[N]N1CCN(C2CC2)CC1 + hydrogen atom, [H]	84.6
C-C	methyl radical, [CH3] + O=[C]NN1CCN(C2CC2)CC1	87.8
C-N	CC(=O)NN1CC[N]CC1 + [CH]1CC1	93.0
C-H	CC(=O)NN1C[CH]N(C2CC2)CC1 + hydrogen atom, [H]	93.5
C-H	CC(=O)NN1[CH]CN(C2CC2)CC1 + hydrogen atom, [H]	95.0
C-H	[CH2]C(=O)NN1CCN(C2CC2)CC1 + hydrogen atom, [H]	98.3
C-H	CC(=O)NN1CCN([C]2CC2)CC1 + hydrogen atom, [H]	100.1
C-H	CC(=O)NN1CCN(C2[CH]C2)CC1 + hydrogen atom, [H]	110.1

CC(=O)CNC(=O)OCC(C)=O:

bond	radicals formed	bond dissociation enthalpy (kcal/mol)
C-C	acetyl radical, C[C]=O + [CH2]NC(=O)OCC(C)=O	78.6
C-C	[CH2]OC(=O)NCC(C)=O + acetyl radical, C[C]=O	81.6
C-O	CC(=O)CNC([O])=O + [CH2]C(C)=O	82.4
C-C	CC(=O)CNC(=O)OC[C]=O + methyl radical, [CH3]	85.3
C-C	methyl radical, [CH3] + CC(=O)COC(=O)NC[C]=O	86.7
C-H	CC(=O)[CH]OC(=O)NCC(C)=O + hydrogen atom, [H]	88.8
C-N	[CH2]C(C)=O + CC(=O)COC([NH])=O	91.7
C-H	[CH2]C(=O)CNC(=O)OCC(C)=O + hydrogen atom, [H]	96.4
C-H	[CH2]C(=O)COC(=O)NCC(C)=O + hydrogen atom, [H]	96.4
C-O	CC(=O)CN[C]=O + CC(=O)C[O]	98.8
C-N	CC(=O)C[NH] + CC(=O)CO[C]=O	104.1
N-H	CC(=O)C[N]C(=O)OCC(C)=O + hydrogen atom, [H]	109.1